Distorted molecules: computed positions (Å) and forces (kcal/mol/Å, ±0.2); atoms in the order of the SMILES, hydrogens last

## CC(C)[C@@](N)(O)Cc1ccc(C#N)cc1

Energy above the relaxed shape: 156.0 kcal/mol

31
positions, forces
C 3.138 1.905 -0.239 -67.0 24.5 -130.2
C 2.229 1.174 0.640 72.1 -112.6 -21.5
C 3.097 0.104 1.497 -175.5 -62.3 -92.4
C 1.030 0.574 -0.017 -64.7 -70.1 4.9
N 0.178 1.599 -0.524 70.0 66.7 -86.4
O 1.244 -0.620 -0.932 80.8 129.6 -96.8
C 0.078 -0.217 0.891 74.4 -26.2 113.0
C -1.161 -0.697 0.365 -75.2 91.3 39.0
C -1.365 -1.731 -0.435 177.6 -103.2 -7.4
C -2.506 -2.117 -0.902 -121.3 -92.7 -143.7
C -3.734 -1.431 -0.917 104.8 33.7 98.4
C -4.932 -1.842 -1.471 115.1 38.4 45.4
N -5.944 -2.122 -1.822 -144.7 -42.6 -56.0
C -3.529 -0.401 0.060 -121.7 88.1 -11.3
C -2.366 0.052 0.691 13.9 -144.8 -101.7
H 3.657 1.344 -1.097 -21.6 11.2 31.3
H 3.829 2.358 0.296 81.4 44.1 57.8
H 2.576 2.848 -0.743 26.8 -47.9 18.9
H 1.927 1.732 1.387 -46.2 79.5 73.8
H 3.925 0.361 1.901 121.3 56.0 62.0
H 2.376 -0.344 2.194 11.6 9.9 10.0
H 3.265 -0.754 0.857 10.0 -2.1 -9.8
H -0.520 1.235 -1.141 -16.8 -15.8 1.2
H 0.787 2.172 -1.309 -40.6 -31.5 59.9
H 1.763 0.021 -1.826 -48.5 -77.9 80.7
H -0.041 0.283 1.941 -3.5 -9.0 -45.8
H 0.619 -1.179 1.205 -6.3 29.0 -11.3
H -0.309 -2.572 -0.702 -77.7 67.1 19.9
H -2.535 -2.956 -1.666 11.0 12.8 30.2
H -4.534 0.316 0.151 61.5 -40.0 5.4
H -2.265 0.901 1.161 -0.9 97.1 62.4

## C=C(C)c1ncccc1[C@@H]1CO1

Energy above the relaxed shape: 9.8 kcal/mol

23
positions, forces
C -1.358 -1.743 -0.669 -51.5 -13.3 -21.5
C -0.136 -1.666 -0.218 54.8 -14.9 14.9
C 0.644 -2.899 0.254 -15.6 21.4 -56.8
C 0.614 -0.390 -0.213 6.8 33.5 9.0
N 1.920 -0.421 -0.633 -47.3 -37.9 8.5
C 2.601 0.680 -0.637 11.5 37.3 4.9
C 2.065 1.924 -0.221 59.3 -4.7 -27.9
C 0.778 1.973 0.192 -11.9 30.8 17.7
C 0.018 0.833 0.256 2.7 -54.4 -10.9
C -1.364 0.863 0.802 -3.1 1.7 9.9
C -2.336 1.769 0.182 -47.0 -28.5 33.2
O -1.738 2.135 1.417 9.1 -12.9 -3.3
H -1.897 -0.914 -1.098 2.9 7.5 1.9
H -1.922 -2.679 -0.730 9.8 3.7 5.1
H 0.987 -2.769 1.217 13.3 3.8 50.5
H 0.033 -3.770 0.145 -8.0 -12.3 3.6
H 1.526 -3.016 -0.372 0.4 0.8 -2.1
H 3.632 0.582 -0.973 -3.8 6.0 2.0
H 2.747 2.795 -0.295 -18.9 -11.6 5.7
H 0.371 2.910 0.555 -2.9 -2.8 -1.2
H -1.719 -0.055 1.344 7.4 26.4 -15.0
H -3.409 1.491 0.303 19.0 6.9 -7.0
H -2.119 2.365 -0.657 12.8 13.5 -21.3

## N#Cc1ccc(/C=C/C=C\C=C/Br)cc1

Energy above the relaxed shape: 275.7 kcal/mol

25
positions, forces
N 5.682 -2.326 2.791 -194.0 161.6 -80.0
C 4.616 -1.520 2.383 222.9 -189.5 106.7
C 3.275 -1.300 2.168 -72.4 116.9 69.7
C 2.342 -0.379 3.020 96.3 -93.6 83.3
C 1.127 0.021 2.605 37.6 -25.3 -18.4
C 0.841 -0.197 1.199 -73.0 108.5 115.6
C -0.270 0.631 0.881 -192.1 -5.4 -71.6
C -1.119 0.496 -0.360 98.1 15.8 110.0
C -2.485 1.163 -0.373 258.9 -211.4 -254.8
C -2.925 1.090 -1.549 -45.7 -35.9 -181.9
C -2.432 0.425 -2.988 -331.4 164.9 16.6
C -3.308 0.507 -4.193 67.5 -3.8 116.7
Br -5.085 1.318 -4.363 44.5 -20.8 4.1
C 1.785 -0.687 0.437 -168.6 40.6 -196.4
C 2.828 -1.134 0.931 228.8 -167.3 -100.7
H 2.690 -0.427 4.161 -23.9 18.6 -57.5
H 0.573 0.536 3.357 -22.0 7.5 -7.3
H -1.169 1.029 1.701 82.5 -22.5 -33.9
H -0.481 -0.044 -1.132 -44.3 19.2 5.6
H -2.710 1.534 0.361 -117.7 163.5 313.1
H -3.871 1.430 -1.709 -61.8 28.7 -17.1
H -1.623 0.034 -3.040 225.4 -113.0 -23.3
H -2.809 -0.056 -4.958 -18.1 4.2 -25.0
H 1.514 -0.743 -0.758 25.5 3.3 71.1
H 3.477 -1.704 0.044 -23.0 35.3 55.5